Reaction enthalpies from bond strengths, calculated (gas phase, 298.15 K, bond dissociation enthalpies in kcal/mol, machine-learned potential, ±0.4 kcal/mol):

OCOCS + hydrogen, [H][H] -> OCO + methanethiol, CS; broken O-C in OCOCS 79.3, H-H in hydrogen, [H][H] 104.1; formed O-H in OCO 105.0, C-H in methanethiol, CS 94.8; ΔH 183.4 - 199.8 = -16.4 kcal/mol

C=CCCON=O + hydrogen sulfide, S -> C=CS + CCON=O; broken C-C in C=CCCON=O 101.1, S-H in hydrogen sulfide, S 90.9; formed C-S in C=CS 86.2, C-H in CCON=O 102.8; ΔH 192.0 - 189.0 = 3.0 kcal/mol

CC(=O)OCON=O + hydrogen, [H][H] -> methyl acetate, COC(C)=O + O=NO; broken C-O in CC(=O)OCON=O 61.3, H-H in hydrogen, [H][H] 104.1; formed C-H in methyl acetate, COC(C)=O 99.4, O-H in O=NO 78.9; ΔH 165.4 - 178.3 = -12.9 kcal/mol

CCON=O + ammonia, N -> NCON=O + methane, C; broken C-C in CCON=O 88.6, N-H in ammonia, N 107.2; formed C-N in NCON=O 89.6, C-H in methane, C 104.7; ΔH 195.8 - 194.3 = 1.5 kcal/mol